**Reaction energies (computed, gas phase, 298.15 K, ±0.8 kcal/mol)**

{"reaction": "O=COCC[SiH3] + chlorine (ClCl) → O=COCC([SiH3])Cl + hydrogen chloride (Cl)", "type": "chlorination of a saturated carbon", "heat_of_reaction_kcal_per_mol": -26.5}
{"reaction": "O=COCC[SiH3] + water (O) → formic acid (O=CO) + OCC[SiH3]", "type": "hydrolysis of the C(=O)-O bond", "heat_of_reaction_kcal_per_mol": 4.8}
{"reaction": "O=COCC[SiH3] + methane (C) → CC[SiH3] + methyl formate (COC=O)", "type": "exchange of groups with methane", "heat_of_reaction_kcal_per_mol": 5.7}
{"reaction": "O=COCC[SiH3] + methane (C) → CCOC=O + C[SiH3]", "type": "exchange of groups with methane", "heat_of_reaction_kcal_per_mol": -0.2}
{"reaction": "O=COCCc1ccc(C(F)(F)F)cc1 + methane (C) → Cc1ccc(CCOC=O)cc1 + fluoroform (FC(F)F)", "type": "exchange of groups with methane", "heat_of_reaction_kcal_per_mol": 5.4}
{"reaction": "O=COCCc1ccc(C(F)(F)F)cc1 + nitric acid (O[N+](=O)[O-]) → O=COCCc1ccc(C(F)(F)F)cc1[N+](=O)[O-] + water (O)", "type": "nitration of the aromatic ring with nitric acid", "heat_of_reaction_kcal_per_mol": -26.5}
{"reaction": "O=COCCc1ccc(C(F)(F)F)cc1 + methane (C) → CCc1ccc(C(F)(F)F)cc1 + methyl formate (COC=O)", "type": "exchange of groups with methane", "heat_of_reaction_kcal_per_mol": 5.0}
{"reaction": "O=COCCc1ccc(C(F)(F)F)cc1 + chlorine (ClCl) → O=COCCc1ccc(C(F)(F)F)cc1Cl + hydrogen chloride (Cl)", "type": "chlorination of the aromatic ring", "heat_of_reaction_kcal_per_mol": -28.9}
{"reaction": "O=COCCc1ccc(Cl)cc1 + chlorine (ClCl) → O=COCC(Cl)c1ccc(Cl)cc1 + hydrogen chloride (Cl)", "type": "chlorination of a saturated carbon", "heat_of_reaction_kcal_per_mol": -28.2}
{"reaction": "O=COCCc1ccc(Cl)cc1 + chlorine (ClCl) → O=COC(Cl)Cc1ccc(Cl)cc1 + hydrogen chloride (Cl)", "type": "chlorination of a saturated carbon", "heat_of_reaction_kcal_per_mol": -29.8}
{"reaction": "O=COCCc1ccc(Cl)cc1 + methane (C) → CCc1ccc(Cl)cc1 + methyl formate (COC=O)", "type": "exchange of groups with methane", "heat_of_reaction_kcal_per_mol": 5.3}
{"reaction": "O=COCCc1ccc(Cl)cc1 + water (O) → formic acid (O=CO) + OCCc1ccc(Cl)cc1", "type": "hydrolysis of the C(=O)-O bond", "heat_of_reaction_kcal_per_mol": 3.8}
{"reaction": "O=COCCc1ccc(F)cc1 + chlorine (ClCl) → O=COCCc1ccc(F)cc1Cl + hydrogen chloride (Cl)", "type": "chlorination of the aromatic ring", "heat_of_reaction_kcal_per_mol": -29.1}
{"reaction": "O=COCCc1ccc(F)cc1 + chlorine (ClCl) → O=COCC(Cl)c1ccc(F)cc1 + hydrogen chloride (Cl)", "type": "chlorination of a saturated carbon", "heat_of_reaction_kcal_per_mol": -28.3}
{"reaction": "O=COCCc1ccc(F)cc1 + hydrogen peroxide (OO) → O=C(O)OCCc1ccc(F)cc1 + water (O)", "type": "oxidation of the C(=O)-H group with hydrogen peroxide", "heat_of_reaction_kcal_per_mol": -81.4}
{"reaction": "O=COCCc1ccc(F)cc1 + chlorine (ClCl) → O=COCCc1ccc(F)c(Cl)c1 + hydrogen chloride (Cl)", "type": "chlorination of the aromatic ring", "heat_of_reaction_kcal_per_mol": -26.7}
{"reaction": "O=COCCc1ccc([N+](=O)[O-])cc1 + water (O) → formic acid (O=CO) + O=[N+]([O-])c1ccc(CCO)cc1", "type": "hydrolysis of the C(=O)-O bond", "heat_of_reaction_kcal_per_mol": 3.8}
{"reaction": "O=COCCc1ccc([N+](=O)[O-])cc1 + methane (C) → CCOC=O + Cc1ccc([N+](=O)[O-])cc1", "type": "exchange of groups with methane", "heat_of_reaction_kcal_per_mol": 1.9}
{"reaction": "O=COCCc1ccc([N+](=O)[O-])cc1 + chlorine (ClCl) → O=COC(Cl)Cc1ccc([N+](=O)[O-])cc1 + hydrogen chloride (Cl)", "type": "chlorination of a saturated carbon", "heat_of_reaction_kcal_per_mol": -29.5}
{"reaction": "O=COCCc1ccc([N+](=O)[O-])cc1 + hydrogen peroxide (OO) → O=C(O)OCCc1ccc([N+](=O)[O-])cc1 + water (O)", "type": "oxidation of the C(=O)-H group with hydrogen peroxide", "heat_of_reaction_kcal_per_mol": -81.4}
{"reaction": "C#CCCCS(=O)(=O)C=C + hydrogen bromide (Br) → C#CCCCS(=O)(=O)CCBr", "type": "addition of hydrogen bromide to the C=C bond", "heat_of_reaction_kcal_per_mol": -18.6}
{"reaction": "C#CCCCS(=O)(=O)C=C + chlorine (ClCl) → C#CCCC(Cl)S(=O)(=O)C=C + hydrogen chloride (Cl)", "type": "chlorination of a saturated carbon", "heat_of_reaction_kcal_per_mol": -26.6}
{"reaction": "C#CCCCS(=O)(=O)C=C + methane (C) → acetylene (C#C) + C=CS(=O)(=O)CCCC", "type": "exchange of groups with methane", "heat_of_reaction_kcal_per_mol": 7.2}
{"reaction": "C#CCCCS(=O)(=O)C=C + 1,3-butadiene (C=CC=C) → C#CCCCS(=O)(=O)C1CC=CCC1", "type": "Diels-Alder reaction with 1,3-butadiene", "heat_of_reaction_kcal_per_mol": -43.6}